Conformers of CC(=O)CC1=CCC[C@@H]1[C@@H]1CO1 (computed, gas phase, atoms numbered as in the SMILES, hydrogens last, machine-learned potential, ±0.004 eV)

conformer: shape, relative energy (eV)
1: C1-C2-C4-C5 145°; C2-C4-C5-C6 77°; C8-C9-C10-C11 -85°, 0.000
2: C1-C2-C4-C5 85°; C2-C4-C5-C6 -121°; C8-C9-C10-C11 149°, 0.026
3: C1-C2-C4-C5 -52°; C2-C4-C5-C6 111°; C8-C9-C10-C11 25°, 0.028
4: C1-C2-C4-C5 -171°; C2-C4-C5-C6 -121°; C8-C9-C10-C11 -86°, 0.029
5: C1-C2-C4-C5 167°; C2-C4-C5-C6 -123°; C8-C9-C10-C11 20°, 0.051